Effects of one substituent (calculated, isolated molecules)

**Length of the C-C bond**

substituent: molecule; length of the C-C bond (Å)
hydroxy: C=Cc1cccc(O)c1; 1.468
trimethylsilyl: C=Cc1cccc([Si](C)(C)C)c1; 1.469
methylsulfonyl: C=Cc1cccc(S(C)(=O)=O)c1; 1.469
cyanomethyl: C=Cc1cccc(CC#N)c1; 1.469
cyclopropyl: C=Cc1cccc(C2CC2)c1; 1.469
4-aminophenyl: C=Cc1cccc(-c2ccc(N)cc2)c1; 1.469
4-methoxyphenyl: C=Cc1cccc(-c2ccc(OC)cc2)c1; 1.469
2-thienyl: C=Cc1cccc(-c2cccs2)c1; 1.469
4-pyridyl: C=Cc1cccc(-c2ccncc2)c1; 1.469
4-fluorophenyl: C=Cc1cccc(-c2ccc(F)cc2)c1; 1.469
4-cyanophenyl: C=Cc1cccc(-c2ccc(C#N)cc2)c1; 1.469
dimethylamino: C=Cc1cccc(N(C)C)c1; 1.470

**Length of the C-N bond**

substituent: molecule; length of the C-N bond (Å)
tert-butyl: COCNS(=O)(=O)CC(C)(C)C; 1.427
cyclopropyl: COCNS(=O)(=O)CC1CC1; 1.427
ethyl: CCCS(=O)(=O)NCOC; 1.427
H: COCNS(C)(=O)=O; 1.427
mercapto: COCNS(=O)(=O)CS; 1.432
acetamido: COCNS(=O)(=O)CNC(C)=O; 1.433
methoxy: COCNS(=O)(=O)COC; 1.446
trifluoromethyl: COCNS(=O)(=O)CC(F)(F)F; 1.447
fluoro: COCNS(=O)(=O)CF; 1.447
chloro: COCNS(=O)(=O)CCl; 1.447
nitro: COCNS(=O)(=O)C[N+](=O)[O-]; 1.452
carbamoyl: COCNS(=O)(=O)CC(N)=O; 1.453

**Length of the C=O bond**

substituent: molecule; length of the C=O bond (Å)
chloro: COCNC(=O)NCCl; 1.213
nitro: COCNC(=O)NC[N+](=O)[O-]; 1.214
trifluoromethyl: COCNC(=O)NCC(F)(F)F; 1.215
vinyl: C=CCNC(=O)NCOC; 1.218
H: CNC(=O)NCOC; 1.218
hydroxymethyl: COCNC(=O)NCCO; 1.218
cyclopropyl: COCNC(=O)NCC1CC1; 1.218
benzyl: COCNC(=O)NCCc1ccccc1; 1.218
isopropyl: COCNC(=O)NCC(C)C; 1.218
dimethylamino: COCNC(=O)NCN(C)C; 1.219
methylsulfonyl: COCNC(=O)NCS(C)(=O)=O; 1.219
carbamoyl: COCNC(=O)NCC(N)=O; 1.226